Geometry, calculated (gas phase, Å, at the energy minimum):

25
C7H11NO6
C -0.556 -1.268 1.814
H -0.709 -2.756 3.321
O -0.837 -0.096 1.793
H 0.503 -2.130 -1.576
C 0.621 0.996 -1.053
C -1.225 -1.535 -0.441
H -0.467 -0.854 -2.325
C -0.082 -1.235 -1.381
H 0.920 -2.513 2.710
H 0.195 -1.300 3.799
H -1.871 -2.291 -0.883
H -0.629 3.431 -0.554
O 1.399 2.527 -2.678
C -0.495 2.442 -0.128
O 0.831 -0.309 -0.780
H -1.147 2.266 0.721
H -1.791 -0.637 -0.217
H 1.719 2.719 -0.208
O 1.624 0.420 -3.149
H 1.168 1.484 0.981
O -0.722 -2.107 0.774
N 1.293 1.339 -2.424
O -0.709 1.418 -1.152
C 0.004 -2.001 2.995
C 0.961 1.989 0.045

Structure: CC(=O)OCCO[C@]1([N+](=O)[O-])CCO1

21
C7H9N3O2
H -1.401 -0.318 1.852
C -0.827 1.183 -0.382
H 0.137 0.017 2.694
N -2.147 1.174 -0.503
C -0.357 -0.044 1.727
C 1.558 -1.195 0.974
C -2.597 1.038 -1.755
H 1.543 -3.254 0.425
O 2.261 -0.428 1.581
N -0.546 0.907 -2.738
H 1.765 -2.140 -0.915
H 1.049 1.058 -1.464
C -0.238 1.282 0.990
C -0.032 1.051 -1.526
H -3.669 1.037 -1.897
H -0.788 2.033 1.556
H 3.110 -2.426 0.215
O 0.212 -1.121 0.967
C 2.034 -2.332 0.123
N -1.875 0.901 -2.861
H 0.808 1.576 0.938

Structure: CC(=O)OCCc1cnncn1

25
C7H8F4N4O2
H 1.629 -1.572 1.090
N -1.690 1.312 0.301
O 2.299 0.360 0.778
C 1.823 0.318 -0.484
H -1.037 -1.523 -1.765
H 0.946 0.667 3.062
F -3.689 0.344 -1.208
H 0.385 -1.009 3.167
H 1.890 1.454 -2.272
F -3.349 -1.650 -0.416
H 1.847 2.413 -0.772
H 2.722 -0.880 2.315
N -1.214 -0.762 0.977
N -0.743 1.402 1.192
O 1.135 -0.576 -0.910
F -2.627 -1.509 -2.988
C 2.254 1.526 -1.254
H 3.339 1.606 -1.241
C -2.765 -0.541 -0.865
C -1.870 -0.890 -2.065
C -0.459 0.134 1.590
N -1.969 0.016 0.211
F -1.406 0.255 -2.588
C 0.676 -0.213 2.482
C 1.874 -0.682 1.665

Structure: CC(=O)OCCc1nnn(C(F)(F)C(F)F)n1

42
C14H19N3O5S
C 0.084 0.156 0.219
C 3.822 1.361 1.565
H 2.878 -2.085 -1.239
H 4.090 -0.203 -3.031
C -1.055 -0.697 -0.142
N -2.323 -2.360 -1.127
O -5.333 -1.236 0.472
H 4.186 1.092 2.555
O 0.006 1.068 1.014
C -6.600 -1.586 0.794
C -1.103 -1.759 -1.003
C -3.195 -1.759 -0.363
C 3.243 0.223 -2.497
H 4.658 1.309 0.870
H 3.764 -1.631 0.230
H -8.172 -0.877 2.025
H 2.327 -0.235 -2.890
C 3.228 2.767 1.584
O 1.189 -0.210 -0.431
H 2.489 2.847 2.385
H 3.228 1.291 -2.694
H -0.259 -2.128 -1.564
C 2.456 0.541 -0.229
N 3.429 -0.038 -1.078
H -4.661 -3.182 0.254
H 4.612 -1.725 -1.324
H 2.001 0.495 1.714
N 2.835 0.358 1.154
S -2.603 -0.428 0.549
H 1.967 3.995 0.242
H 1.339 2.133 -1.304
C 3.678 -1.453 -0.835
H -6.618 -0.022 2.251
C -4.610 -2.223 -0.261
H 4.003 3.512 1.775
O 3.307 2.810 -0.897
C 2.542 3.077 0.287
O -7.079 -2.645 0.493
C -7.290 -0.481 1.533
H -7.591 0.282 0.817
C 2.169 1.994 -0.620
H -5.037 -2.350 -1.255

Structure: CC(=O)OCc1ncc(C(=O)O[C@]2(N(C)C)NCC[C@H]3O[C@H]32)s1

19
C6H6N2O4S
H 3.566 0.231 1.574
O -1.771 0.120 -2.466
N -2.601 0.796 1.983
C 0.267 -0.130 -0.566
O 1.302 -0.260 0.412
C -3.138 0.789 0.784
H 0.138 -1.063 -1.112
C 2.520 -0.562 -0.101
O 2.707 -0.707 -1.277
S -1.001 0.419 1.873
C -0.968 0.229 0.185
H 3.269 -1.499 1.652
H 0.523 0.638 -1.293
N -2.637 0.413 -1.648
O -3.804 0.659 -1.912
C -2.243 0.471 -0.265
H -4.185 1.012 0.648
C 3.542 -0.683 0.986
H 4.513 -0.873 0.544

Structure: CC(=O)OCc1sncc1[N+](=O)[O-]

29
C8H8N8O3S2
H -1.793 0.754 3.022
N -1.610 2.928 -2.203
H -3.215 -0.093 2.444
O 0.945 0.510 -1.196
N -1.763 1.751 -1.691
H 3.900 -1.174 0.337
C -0.409 -0.271 0.557
C -2.339 -0.186 3.081
N 3.063 -0.907 -0.149
N -0.687 2.793 0.057
S -1.353 -2.805 3.372
H -2.659 -0.350 4.107
O 2.073 -0.417 1.855
N -0.237 -3.415 2.264
H 1.333 0.319 -4.422
H -0.131 0.990 -3.663
C 1.063 -0.188 -2.390
C 2.036 -0.555 0.660
S -0.841 3.903 -1.109
H 2.831 -1.406 -0.993
C -1.474 -1.305 2.604
N -1.367 0.541 0.329
O 1.258 -1.364 -2.438
C -1.225 1.690 -0.426
N 0.040 -2.542 1.368
C -0.627 -1.359 1.520
H 1.436 1.705 -3.295
N 0.827 -0.318 -0.078
C 0.928 0.772 -3.524

Structure: CC(=O)ON(C(N)=O)/C(=N\c1nnsn1)c1nnsc1C